**Conformers, computed (gas phase, atoms numbered as in the SMILES, hydrogens last, machine-learned potential, ±0.1 kcal/mol)**

O=CCNS(=O)(=O)c1cccc(C2CC2)c1:

{"conformer": "1", "shape": "O1-C2-C3-N4 -6°; C2-C3-N4-S5 -103°; C3-N4-S5-O6 -56°; N4-S5-C8-C9 -104°; C11-C12-C13-C14 127°", "relative_energy_kcal_per_mol": 0.00}
{"conformer": "2", "shape": "O1-C2-C3-N4 5°; C2-C3-N4-S5 -150°; C3-N4-S5-O6 159°; N4-S5-C8-C9 107°; C11-C12-C13-C14 -35°", "relative_energy_kcal_per_mol": 0.39}
{"conformer": "3", "shape": "O1-C2-C3-N4 -8°; C2-C3-N4-S5 -100°; C3-N4-S5-O6 -53°; N4-S5-C8-C9 84°; C11-C12-C13-C14 -128°", "relative_energy_kcal_per_mol": 0.61}
{"conformer": "4", "shape": "O1-C2-C3-N4 -5°; C2-C3-N4-S5 149°; C3-N4-S5-O6 -159°; N4-S5-C8-C9 -105°; C11-C12-C13-C14 -61°", "relative_energy_kcal_per_mol": 1.33}
{"conformer": "5", "shape": "O1-C2-C3-N4 -5°; C2-C3-N4-S5 150°; C3-N4-S5-O6 -25°; N4-S5-C8-C9 76°; C11-C12-C13-C14 53°", "relative_energy_kcal_per_mol": 1.41}

CC(C)C/C=C\O:

{"conformer": "1", "shape": "C1-C2-C4-C5 -171°; C2-C4-C5-C6 -100°; C5-C6-O7-H19 3°", "relative_energy_kcal_per_mol": 0.00}
{"conformer": "2", "shape": "C1-C2-C4-C5 58°; C2-C4-C5-C6 98°; C5-C6-O7-H19 -4°", "relative_energy_kcal_per_mol": 0.44}
{"conformer": "3", "shape": "C1-C2-C4-C5 -173°; C2-C4-C5-C6 -116°; C5-C6-O7-H19 -179°", "relative_energy_kcal_per_mol": 0.99}
{"conformer": "4", "shape": "C1-C2-C4-C5 176°; C2-C4-C5-C6 -102°; C5-C6-O7-H19 -176°", "relative_energy_kcal_per_mol": 1.36}
{"conformer": "5", "shape": "C1-C2-C4-C5 60°; C2-C4-C5-C6 104°; C5-C6-O7-H19 176°", "relative_energy_kcal_per_mol": 1.44}